## Acidities (computed, isolated molecules, 298.15 K, ±0.6 kcal/mol)

### CN(C)C(C)(C)CC#N

ion formed: atom | deprotonation enthalpy (kcal/mol)
- CN(C)C(C)(C)[CH-]C#N: C | 367.8

### NCCC(=O)Nc1ccccc1

- NCCC(=O)[N-]c1ccccc1: N | 347.5
- NC[CH-]C(=O)Nc1ccccc1: C | 364.7

### c1ccc(Cc2cc(C3CO3)[nH]n2)cc1

- c1ccc(Cc2cc(C3CO3)[n-]n2)cc1: N | 345.6

### Cc1snnc1S(=O)(=O)C1CNCNc2oc(C(N)=O)nc21

- Cc1snnc1S(=O)(=O)C1CNC[N-]c2oc(C(N)=O)nc21: N | 332.7
- Cc1snnc1S(=O)(=O)[C-]1CNCNc2oc(C(N)=O)nc21: C | 342.7
- Cc1snnc1S(=O)(=O)C1CNCNc2oc(C([NH-])=O)nc21: N | 344.4
- Cc1snnc1S(=O)(=O)C1C[N-]CNc2oc(C(N)=O)nc21: N | 356.5

### CC(=O)C=Cc1ccc(C)cc1

- [CH2-]C(=O)C=Cc1ccc(C)cc1: C | 361.0

### Oc1ccc2ccccc2c1C(F)(F)F

- [O-]c1ccc2ccccc2c1C(F)(F)F: O | 335.6